Distorted molecules, calculated forces (eV/Å, ±0.009) and positions (Å). Atoms in the order of the SMILES, hydrogens last

# O/C(=C/Cl)CBr

Energy above the relaxed shape: 1.870 eV

| atom | Fx (eV/Å) | Fy (eV/Å) | Fz (eV/Å) | x (Å) | y (Å) | z (Å) |
| --- | --- | --- | --- | --- | --- | --- |
| O1 | 0.709 | -1.076 | -2.790 | -0.028 | 1.109 | 1.413 |
| C2 | 2.814 | -2.275 | 6.221 | -0.001 | 0.068 | 0.411 |
| C3 | -0.968 | -0.897 | 0.345 | 0.572 | -1.124 | 0.781 |
| Cl4 | 0.408 | 1.840 | 0.962 | 0.363 | -2.658 | -0.227 |
| C5 | -2.973 | -3.264 | -6.179 | -0.519 | 0.418 | -0.793 |
| Br6 | 0.335 | 0.626 | -0.188 | 0.425 | 1.802 | -1.705 |
| H7 | -0.157 | 0.904 | 1.465 | 0.275 | 1.762 | 0.745 |
| H8 | -0.518 | 0.751 | -1.724 | 0.924 | -1.402 | 1.828 |
| H9 | -0.674 | 3.629 | 2.407 | -0.404 | -0.703 | -1.588 |
| H10 | 1.024 | -0.239 | -0.517 | -1.594 | 0.724 | -0.676 |

# CN(/C=C/CCO)C[C@@H]1CO1

Energy above the relaxed shape: 0.257 eV

| atom | Fx (eV/Å) | Fy (eV/Å) | Fz (eV/Å) | x (Å) | y (Å) | z (Å) |
| --- | --- | --- | --- | --- | --- | --- |
| C1 | 0.003 | 0.031 | -0.006 | -1.000 | -0.337 | 1.676 |
| N2 | 0.039 | -0.020 | 0.020 | -0.954 | 0.244 | 0.351 |
| C3 | -0.013 | 0.028 | -0.030 | 0.298 | 0.454 | -0.202 |
| C4 | 0.201 | 0.260 | 0.121 | 1.491 | 0.301 | 0.398 |
| C5 | 0.702 | 0.385 | -0.201 | 2.773 | 0.718 | -0.257 |
| C6 | -5.236 | -1.631 | 3.015 | 3.366 | 2.059 | 0.269 |
| O7 | 0.831 | 0.231 | -0.315 | 2.388 | 3.099 | 0.075 |
| C8 | -0.009 | -0.008 | -0.022 | -1.987 | -0.199 | -0.564 |
| C9 | 0.007 | 0.034 | 0.011 | -1.910 | -1.661 | -0.911 |
| C10 | -0.026 | 0.010 | -0.011 | -3.111 | -2.417 | -1.252 |
| O11 | 0.002 | -0.012 | 0.017 | -2.505 | -2.556 | 0.035 |
| H12 | -0.009 | -0.010 | -0.004 | -0.451 | 0.302 | 2.367 |
| H13 | -0.003 | -0.006 | 0.001 | -0.566 | -1.342 | 1.711 |
| H14 | 0.002 | -0.010 | -0.001 | -2.036 | -0.399 | 1.998 |
| H15 | 0.003 | 0.007 | 0.008 | 0.265 | 0.814 | -1.226 |
| H16 | -0.008 | -0.006 | -0.007 | 1.548 | -0.072 | 1.414 |
| H17 | -0.036 | -0.070 | -0.034 | 2.621 | 0.840 | -1.331 |
| H18 | -0.044 | -0.091 | -0.040 | 3.541 | -0.048 | -0.117 |
| H19 | 0.369 | 0.192 | -0.909 | 3.490 | 1.926 | 1.381 |
| H20 | 2.950 | 1.031 | -1.664 | 4.225 | 2.318 | -0.177 |
| H21 | 0.257 | -0.315 | 0.057 | 1.519 | 2.789 | 0.349 |
| H22 | 0.000 | -0.010 | 0.005 | -1.908 | 0.394 | -1.477 |
| H23 | -0.009 | 0.005 | 0.000 | -2.963 | -0.003 | -0.115 |
| H24 | 0.019 | -0.010 | -0.011 | -0.956 | -2.005 | -1.297 |
| H25 | 0.000 | -0.011 | -0.005 | -3.034 | -3.286 | -1.891 |
| H26 | 0.005 | -0.007 | 0.001 | -4.069 | -1.910 | -1.251 |

# C#CC[C@@H]1CC[C@H](c2cccs2)C1=O

Energy above the relaxed shape: 3.977 eV

| atom | Fx (eV/Å) | Fy (eV/Å) | Fz (eV/Å) | x (Å) | y (Å) | z (Å) |
| --- | --- | --- | --- | --- | --- | --- |
| C1 | -1.272 | 2.677 | 0.211 | -0.953 | 1.366 | -2.121 |
| C2 | 0.880 | -3.676 | -0.751 | -0.040 | 0.607 | -2.268 |
| C3 | 3.056 | 3.318 | 0.540 | 0.778 | -0.659 | -2.448 |
| C4 | 6.193 | 2.111 | 1.128 | 0.900 | -1.517 | -1.199 |
| C5 | -3.358 | -1.616 | 1.690 | -0.285 | -1.992 | -0.571 |
| C6 | 3.006 | 1.142 | -4.995 | -0.119 | -2.024 | 1.061 |
| C7 | 4.573 | 1.835 | 3.769 | 0.616 | -0.711 | 1.179 |
| C8 | -3.596 | -4.607 | -0.532 | -0.025 | 0.656 | 1.440 |
| C9 | 3.356 | -3.516 | 0.200 | 0.294 | 1.951 | 1.278 |
| C10 | -6.389 | 6.063 | -1.502 | -0.722 | 2.700 | 1.636 |
| C11 | -0.285 | 3.527 | 2.388 | -2.028 | 2.081 | 1.649 |
| S12 | 2.796 | -1.737 | -0.476 | -1.872 | 0.462 | 1.724 |
| C13 | -0.029 | 1.124 | -0.662 | 1.590 | -0.523 | -0.023 |
| O14 | -2.774 | -3.081 | -0.119 | 2.509 | 0.328 | -0.088 |
| H15 | 0.412 | -1.122 | 0.050 | -1.530 | 2.295 | -2.047 |
| H16 | -1.758 | -1.165 | 1.666 | 1.816 | -0.225 | -2.889 |
| H17 | -1.802 | -0.943 | -2.389 | 0.588 | -1.349 | -3.182 |
| H18 | -1.602 | 1.076 | -0.268 | 1.750 | -2.310 | -1.298 |
| H19 | 0.170 | 0.321 | 0.645 | -0.641 | -2.932 | -1.042 |
| H20 | -0.267 | 0.260 | -0.363 | -1.087 | -1.275 | -0.697 |
| H21 | -2.736 | -0.289 | 1.528 | -1.001 | -2.128 | 1.539 |
| H22 | 0.292 | -0.423 | 0.770 | 0.567 | -2.831 | 1.212 |
| H23 | -1.679 | -0.161 | -2.059 | 1.401 | -0.760 | 2.129 |
| H24 | 0.279 | 0.804 | -0.210 | 1.325 | 2.141 | 1.072 |
| H25 | 0.245 | -1.385 | 1.082 | -0.744 | 3.811 | 1.370 |
| H26 | 2.289 | -0.538 | -1.337 | -3.024 | 2.523 | 2.095 |

# O=C[C@@H]1CC[C@@H](Br)C1

Energy above the relaxed shape: 0.533 eV

| atom | Fx (eV/Å) | Fy (eV/Å) | Fz (eV/Å) | x (Å) | y (Å) | z (Å) |
| --- | --- | --- | --- | --- | --- | --- |
| O1 | 0.006 | -0.006 | 0.006 | -2.002 | 1.164 | -1.532 |
| C2 | -0.019 | 0.018 | -0.017 | -1.994 | 0.634 | -0.448 |
| C3 | 0.008 | -0.006 | -0.014 | -0.950 | -0.336 | 0.043 |
| C4 | 0.091 | 0.017 | 0.166 | -0.137 | 0.337 | 1.185 |
| C5 | 2.536 | 0.390 | 2.268 | 1.204 | 0.674 | 0.536 |
| C6 | 0.187 | -0.028 | 0.136 | 1.437 | -0.485 | -0.418 |
| Br7 | -0.012 | -0.010 | -0.023 | 2.012 | -2.069 | 0.595 |
| C8 | -0.012 | 0.050 | 0.008 | 0.069 | -0.725 | -1.040 |
| H9 | 0.004 | -0.002 | 0.002 | -2.779 | 0.876 | 0.292 |
| H10 | 0.016 | 0.011 | 0.000 | -1.485 | -1.201 | 0.439 |
| H11 | -0.009 | 0.006 | -0.010 | 0.012 | -0.369 | 1.999 |
| H12 | 0.013 | 0.004 | -0.004 | -0.637 | 1.215 | 1.593 |
| H13 | 0.138 | 0.046 | 0.123 | 1.113 | 1.579 | -0.070 |
| H14 | -2.954 | -0.499 | -2.651 | 2.172 | 0.846 | 1.394 |
| H15 | 0.003 | 0.013 | 0.001 | 2.232 | -0.328 | -1.138 |
| H16 | 0.011 | 0.015 | 0.006 | -0.057 | -1.741 | -1.402 |
| H17 | -0.006 | -0.016 | 0.001 | -0.045 | -0.045 | -1.887 |

# NC[C@@H](N)CC(=O)O

Energy above the relaxed shape: 4.382 eV

| atom | Fx (eV/Å) | Fy (eV/Å) | Fz (eV/Å) | x (Å) | y (Å) | z (Å) |
| --- | --- | --- | --- | --- | --- | --- |
| N1 | -4.430 | 12.658 | -0.359 | 0.572 | -1.001 | 2.151 |
| C2 | -1.988 | 2.032 | 2.541 | 0.889 | -0.244 | 0.889 |
| C3 | 2.613 | -3.915 | 1.986 | -0.058 | -0.612 | -0.263 |
| N4 | -4.946 | -2.624 | -2.278 | -1.397 | -0.401 | 0.115 |
| C5 | 0.976 | -4.745 | -6.731 | 0.309 | 0.246 | -1.360 |
| C6 | 3.870 | 9.481 | 0.915 | 0.038 | 1.608 | -1.456 |
| O7 | -5.045 | -3.817 | 1.795 | 0.958 | 2.433 | -1.943 |
| O8 | 2.726 | -2.235 | -2.569 | -1.069 | 2.115 | -0.686 |
| H9 | 0.150 | 0.037 | -0.949 | 0.764 | -0.575 | 3.058 |
| H10 | 4.741 | -12.735 | -0.592 | 0.861 | -1.784 | 2.086 |
| H11 | 0.205 | -0.584 | -0.176 | 1.929 | -0.155 | 0.602 |
| H12 | 0.559 | -0.743 | 0.030 | 0.567 | 0.815 | 1.106 |
| H13 | -1.068 | 2.155 | 0.107 | 0.266 | -1.743 | -0.508 |
| H14 | 0.815 | 0.155 | 0.347 | -1.691 | -0.781 | 1.008 |
| H15 | 2.987 | 2.505 | 2.157 | -2.154 | -1.033 | -0.582 |
| H16 | 2.293 | 0.366 | 2.056 | -0.505 | -0.096 | -2.322 |
| H17 | -2.962 | 1.206 | 0.754 | 1.431 | -0.065 | -1.741 |
| H18 | -1.497 | 0.805 | 0.967 | -1.312 | 1.195 | -0.392 |

# CP(C)CC(C#N)C#N

Energy above the relaxed shape: 0.172 eV

| atom | Fx (eV/Å) | Fy (eV/Å) | Fz (eV/Å) | x (Å) | y (Å) | z (Å) |
| --- | --- | --- | --- | --- | --- | --- |
| C1 | -0.933 | 0.848 | -0.325 | -1.477 | 0.338 | -1.309 |
| P2 | 0.505 | -0.183 | 0.079 | -0.650 | 1.097 | 0.132 |
| C3 | -0.725 | 0.844 | 0.000 | -1.876 | 0.713 | 1.415 |
| C4 | -0.461 | -1.462 | -1.732 | 0.551 | -0.254 | 0.598 |
| C5 | 0.301 | 1.097 | 0.910 | 1.925 | -0.161 | -0.115 |
| C6 | 0.369 | -0.190 | -0.195 | 2.859 | -1.148 | 0.457 |
| N7 | -0.389 | 0.316 | -0.067 | 3.615 | -1.919 | 0.881 |
| C8 | -0.132 | -0.351 | -2.067 | 1.815 | -0.312 | -1.555 |
| N9 | 0.132 | 0.167 | 1.621 | 1.704 | -0.420 | -2.716 |
| H10 | 0.109 | 0.180 | -0.051 | -1.817 | -0.689 | -1.136 |
| H11 | -0.051 | -0.206 | -0.032 | -0.811 | 0.401 | -2.168 |
| H12 | 0.846 | -0.764 | 0.270 | -2.367 | 0.994 | -1.552 |
| H13 | 0.034 | -0.073 | -0.035 | -1.515 | 0.986 | 2.406 |
| H14 | -0.102 | -0.508 | 0.111 | -2.166 | -0.322 | 1.384 |
| H15 | 0.417 | -0.299 | 0.147 | -2.776 | 1.325 | 1.211 |
| H16 | 0.135 | 0.216 | 1.109 | 0.736 | -0.239 | 1.641 |
| H17 | 0.366 | 1.324 | 0.301 | 0.131 | -1.292 | 0.363 |
| H18 | -0.421 | -0.955 | -0.042 | 2.368 | 0.864 | 0.055 |

# C#CCCC(=S)OCCN

Energy above the relaxed shape: 0.182 eV

| atom | Fx (eV/Å) | Fy (eV/Å) | Fz (eV/Å) | x (Å) | y (Å) | z (Å) |
| --- | --- | --- | --- | --- | --- | --- |
| C1 | -0.006 | 0.007 | -0.009 | -1.782 | 2.022 | -0.416 |
| C2 | -0.006 | 0.007 | -0.003 | -1.910 | 1.260 | 0.509 |
| C3 | 0.025 | -0.008 | -0.012 | -2.073 | 0.327 | 1.622 |
| C4 | -0.002 | -0.022 | 0.038 | -1.408 | -1.035 | 1.368 |
| C5 | -0.016 | 0.000 | -0.014 | 0.084 | -0.892 | 1.245 |
| S6 | 0.005 | 0.000 | 0.014 | 1.085 | -0.727 | 2.523 |
| O7 | 0.014 | -0.015 | 0.006 | 0.444 | -0.877 | -0.032 |
| C8 | 0.015 | -0.020 | -0.019 | 1.823 | -0.647 | -0.363 |
| C9 | -0.105 | -0.006 | 0.087 | 1.857 | -0.359 | -1.849 |
| N10 | -2.840 | -0.205 | 0.857 | 1.123 | 0.832 | -2.252 |
| H11 | 0.001 | -0.002 | 0.011 | -1.684 | 2.703 | -1.226 |
| H12 | -0.023 | -0.003 | 0.005 | -3.137 | 0.170 | 1.798 |
| H13 | 0.005 | 0.004 | 0.006 | -1.651 | 0.761 | 2.528 |
| H14 | 0.003 | 0.005 | -0.006 | -1.804 | -1.478 | 0.456 |
| H15 | 0.000 | 0.013 | -0.020 | -1.624 | -1.685 | 2.213 |
| H16 | -0.012 | 0.014 | 0.003 | 2.400 | -1.533 | -0.091 |
| H17 | 0.000 | 0.005 | 0.002 | 2.186 | 0.197 | 0.223 |
| H18 | 0.002 | 0.023 | -0.012 | 2.900 | -0.252 | -2.150 |
| H19 | -0.006 | 0.004 | 0.001 | 1.453 | -1.216 | -2.389 |
| H20 | -0.097 | 0.017 | 0.081 | 1.540 | 1.652 | -1.828 |
| H21 | 3.044 | 0.180 | -1.013 | 0.083 | 0.774 | -1.857 |

# CN(C)/C=C/OCCO

Energy above the relaxed shape: 0.996 eV

| atom | Fx (eV/Å) | Fy (eV/Å) | Fz (eV/Å) | x (Å) | y (Å) | z (Å) |
| --- | --- | --- | --- | --- | --- | --- |
| C1 | 2.484 | -1.960 | -1.631 | 2.724 | -0.290 | -1.022 |
| N2 | 0.400 | -0.071 | -0.253 | 1.586 | -1.164 | -0.853 |
| C3 | -0.075 | -0.031 | -0.055 | 1.200 | -1.816 | -2.092 |
| C4 | -0.003 | 0.041 | 0.049 | 0.495 | -0.607 | -0.171 |
| C5 | -0.072 | 0.003 | 0.040 | 0.476 | 0.604 | 0.402 |
| O6 | 0.061 | 0.008 | -0.021 | -0.546 | 1.122 | 1.153 |
| C7 | -0.010 | -0.027 | 0.005 | -1.735 | 0.357 | 1.218 |
| C8 | 0.023 | 0.016 | 0.006 | -2.725 | 1.181 | 2.001 |
| O9 | -0.003 | -0.018 | 0.003 | -3.005 | 2.406 | 1.355 |
| H10 | -3.258 | 2.294 | 2.115 | 3.751 | -1.001 | -1.685 |
| H11 | 0.216 | -0.175 | -0.187 | 2.483 | 0.606 | -1.612 |
| H12 | 0.194 | -0.148 | -0.096 | 3.097 | 0.024 | -0.048 |
| H13 | 0.014 | -0.011 | 0.013 | 0.883 | -1.098 | -2.861 |
| H14 | -0.016 | 0.013 | 0.009 | 0.376 | -2.500 | -1.901 |
| H15 | 0.016 | 0.020 | 0.028 | 2.041 | -2.389 | -2.478 |
| H16 | 0.029 | 0.011 | -0.004 | -0.359 | -1.268 | -0.109 |
| H17 | 0.027 | 0.025 | -0.006 | 1.303 | 1.293 | 0.361 |
| H18 | -0.004 | 0.002 | 0.000 | -1.546 | -0.599 | 1.717 |
| H19 | -0.002 | 0.001 | -0.005 | -2.109 | 0.169 | 0.208 |
| H20 | -0.015 | -0.004 | 0.001 | -3.665 | 0.641 | 2.082 |
| H21 | -0.006 | -0.003 | -0.006 | -2.334 | 1.350 | 3.009 |
| H22 | 0.000 | 0.014 | -0.004 | -2.156 | 2.817 | 1.174 |